**Computed bonds broken and formed (gas phase, 298.15 K, bond dissociation enthalpies in kcal/mol, from a machine-learned potential, ±0.5 kcal/mol)**

COc1ccsc1 + ammonia, N -> CON + thiophene, c1ccsc1; broken O-C in COc1ccsc1 102.7, N-H in ammonia, N 107.2; formed O-N in CON 55.3, C-H in thiophene, c1ccsc1 115.5; ΔH 209.9 - 170.8 = 39.1 kcal/mol

Cc1ccc(C(N)=O)cc1 + ammonia, N -> methylamine, CN + carbamoylbenzene, NC(=O)c1ccccc1; broken C-C in Cc1ccc(C(N)=O)cc1 103.7, N-H in ammonia, N 107.2; formed C-N in methylamine, CN 84.2, C-H in carbamoylbenzene, NC(=O)c1ccccc1 112.9; ΔH 210.9 - 197.1 = 13.8 kcal/mol

c1ccc(CCCCC2CC2)cc1 + chloromethane, CCl -> methane, C + Clc1cccc(CCCCC2CC2)c1; broken H-C in c1ccc(CCCCC2CC2)cc1 112.3, C-Cl in chloromethane, CCl 83.6; formed H-C in methane, C 104.7, C-Cl in Clc1cccc(CCCCC2CC2)c1 97.1; ΔH 195.9 - 201.8 = -5.9 kcal/mol

CCN1CCC([N+](=O)[O-])CC1=O + hydrogen, [H][H] -> CN1CCC([N+](=O)[O-])CC1=O + methane, C; broken C-C in CCN1CCC([N+](=O)[O-])CC1=O 84.2, H-H in hydrogen, [H][H] 104.1; formed C-H in CN1CCC([N+](=O)[O-])CC1=O 94.2, C-H in methane, C 104.7; ΔH 188.3 - 198.9 = -10.6 kcal/mol

SC1NC1(S)Br + ammonia, N -> NC1(S)NC1S + hydrogen bromide, Br; broken C-Br in SC1NC1(S)Br 66.7, N-H in ammonia, N 107.2; formed C-N in NC1(S)NC1S 89.1, Br-H in hydrogen bromide, Br 87.2; ΔH 173.9 - 176.3 = -2.4 kcal/mol